Electron affinities of radicals (calculated, gas phase, 298.15 K, from a machine-learned potential, ±0.5 kcal/mol):

radical: anion; electron affinity (kcal/mol)
[CH2]C(=O)NCC(C)COC: [CH2-]C(=O)NCC(C)COC; 36.7
COCC(C)C[N]C(C)=O: COCC(C)C[N-]C(C)=O; 61.7